Computed positions (Å) and forces (eV/Å, ±0.009), distorted molecules. Atoms in the order of the SMILES, hydrogens last

## COC[C@@H](CC=O)c1ccc([N+](=O)[O-])cc1

Energy above the relaxed shape: 6.30 eV

atom x y z Fx Fy Fz
C1 -1.81 -0.17 -3.07 -10.84 -3.35 5.16
O2 -1.02 -0.56 -2.14 4.95 -1.10 4.82
C3 -1.53 -0.86 -0.74 -2.90 -4.16 -7.36
C4 -0.54 -1.22 0.17 5.14 -0.54 3.27
C5 0.58 -2.15 -0.37 1.60 6.43 -3.20
C6 0.25 -3.43 -0.72 -1.82 -7.70 -1.24
O7 -0.78 -4.02 -0.33 1.62 1.40 -0.85
C8 0.19 0.03 0.73 -2.79 -2.47 2.34
C9 0.04 0.31 2.09 4.05 5.27 -2.78
C10 0.58 1.43 2.74 1.31 0.94 -6.51
C11 1.24 2.41 1.91 -1.21 -2.72 -5.83
N12 1.82 3.61 2.33 1.46 2.09 6.14
O13 2.54 4.36 1.65 -1.70 -1.51 0.72
O14 1.68 3.78 3.72 0.46 -0.26 -5.23
C15 1.29 2.19 0.35 -1.59 -2.86 5.61
C16 0.71 0.90 -0.10 3.38 6.35 -0.71
H17 -2.67 -1.13 -3.32 2.04 2.29 0.17
H18 -2.54 0.62 -2.74 0.44 -0.23 -0.21
H19 -1.46 0.12 -3.88 4.09 2.24 -7.28
H20 -2.15 -0.10 -0.50 -1.90 2.24 1.05
H21 -2.13 -1.85 -1.03 0.53 2.03 1.13
H22 -0.91 -1.79 1.03 -0.60 0.39 -0.29
H23 1.39 -2.21 0.28 1.27 -0.04 1.64
H24 1.18 -1.54 -1.30 -1.82 -1.80 2.13
H25 1.03 -4.16 -1.31 -1.31 2.02 1.04
H26 -0.38 -0.30 2.67 -3.55 -5.13 4.31
H27 0.60 1.67 3.69 -0.47 0.44 4.69
H28 1.80 2.95 -0.17 0.21 0.40 -1.01
H29 0.73 0.80 -1.13 -0.08 -0.66 -1.71

## O=C[C@@H](Cl)/C=C/C(F)F

Energy above the relaxed shape: 0.24 eV

atom x y z Fx Fy Fz
O1 -2.40 -1.18 0.90 -1.80 -0.02 -2.04
C2 -1.54 -1.05 1.69 1.51 -0.57 2.51
C3 -0.16 -0.55 1.41 1.15 0.51 -0.72
Cl4 1.00 -1.82 2.07 -0.62 0.55 -0.28
C5 0.09 -0.32 -0.05 -0.36 -1.36 0.89
C6 0.54 0.81 -0.53 0.74 1.20 -1.94
C7 0.74 0.98 -2.06 0.80 1.33 2.95
F8 0.04 2.06 -2.45 -0.35 0.13 -0.44
F9 2.05 1.28 -2.29 0.18 0.06 -0.03
H10 -1.66 -1.37 2.73 -0.13 0.12 0.16
H11 0.06 0.38 1.94 -0.14 -0.33 0.19
H12 -0.13 -1.15 -0.71 -0.11 -0.15 -0.13
H13 0.80 1.67 0.08 -0.10 -0.11 -0.14
H14 0.53 0.13 -2.62 -0.77 -1.36 -0.99